Enthalpies of isomers (computed, gas phase, 298.15 K, ±0.01 eV)

**C11H12O3**

isomer,enthalpy above the lowest of these (eV)
COc1ccc(/C=C/OCC=O)cc1,0.000
COc1ccc(/C=C\OCC=O)cc1,0.031

**C7H16N3O2P**

isomer,enthalpy above the lowest of these (eV)
CP(C)[C@]1([N+](=O)[O-])CCC[C@H](N)N1,0.000
CP(C)[C@]1([N+](=O)[O-])CCC[C@@H](N)N1,0.106